Calculated tautomers (gas phase, 298.15 K, ±0.03 eV)

tautomer A                 tautomer B                 ΔH (A to B) (eV)  ΔG (A to B) (eV)
C#CCC=CC1=CC=CC(=O)C1      C#CCC=Cc1cccc(O)c1         -0.634            -0.613
COC(=O)c1cccc(OC=C(O)O)c1  COC(=O)c1cccc(OCC(=O)O)c1  -1.017            -0.995